## Conformers of CP(C)[C@@]1(O)CCN[C@]1(C(=O)Nc1ccn[nH]1)C(C)(C)C (computed, isolated molecules, atoms numbered as in the SMILES, hydrogens last, ±0.1 kcal/mol)

{"conformer": "1", "shape": "C1-P2-C4-O5 30°; P2-C4-O5-H28 -168°; N8-C9-C10-O11 -29°; C9-C10-N12-C13 178°; C10-N12-C13-C14 -179°; hydrogen bond O5-H···N8 2.07 Å; hydrogen bond N17-H···O11 2.07 Å", "energy_above_the_lowest_kcal_per_mol": 0.00}
{"conformer": "2", "shape": "C1-P2-C4-O5 -56°; P2-C4-O5-H28 -65°; N8-C9-C10-O11 178°; C9-C10-N12-C13 173°; C10-N12-C13-C14 -179°; hydrogen bond N12-H···N8 2.07 Å; hydrogen bond N17-H···O11 2.08 Å", "energy_above_the_lowest_kcal_per_mol": 2.21}
{"conformer": "3", "shape": "C1-P2-C4-O5 71°; P2-C4-O5-H28 40°; N8-C9-C10-O11 -170°; C9-C10-N12-C13 178°; C10-N12-C13-C14 -177°; hydrogen bond N12-H···N8 1.96 Å; hydrogen bond N17-H···O11 2.08 Å", "energy_above_the_lowest_kcal_per_mol": 2.26}
{"conformer": "4", "shape": "C1-P2-C4-O5 -54°; P2-C4-O5-H28 -57°; N8-C9-C10-O11 -172°; C9-C10-N12-C13 178°; C10-N12-C13-C14 2°; hydrogen bond N12-H···N8 1.97 Å", "energy_above_the_lowest_kcal_per_mol": 4.33}
{"conformer": "5", "shape": "C1-P2-C4-O5 -163°; P2-C4-O5-H28 88°; N8-C9-C10-O11 -6°; C9-C10-N12-C13 -176°; C10-N12-C13-C14 173°; hydrogen bond N17-H···O11 2.07 Å", "energy_above_the_lowest_kcal_per_mol": 6.14}